Calculated bond dissociation enthalpies of COC(=O)CC(=O)C=CCC(C)=O (isolated molecules, 298.15 K, ±0.6 kcal/mol)

bond	radicals formed	bond dissociation enthalpy (kcal/mol)
C-C	[CH2]C=CC(=O)CC(=O)OC + C[C]=O (acetyl radical)	66.7
C-C	[CH2]C(=O)OC + CC(=O)CC=C[C]=O	79.0
C-H	COC(=O)CC(=O)C=C[CH]C(C)=O + [H] (hydrogen atom)	80.7
C-C	COC(=O)CC(=O)C=CC[C]=O + [CH3] (methyl radical)	85.3
C-C	CO[C]=O + [CH2]C(=O)C=CCC(C)=O	87.1
C-O	[CH3] (methyl radical) + CC(=O)CC=CC(=O)CC([O])=O	88.9
C-H	COC(=O)[CH]C(=O)C=CCC(C)=O + [H] (hydrogen atom)	94.3
C-C	[CH]=CC(=O)CC(=O)OC + [CH2]C(C)=O	96.1
C-H	[CH2]C(=O)CC=CC(=O)CC(=O)OC + [H] (hydrogen atom)	97.1
C-C	COC(=O)C[C]=O + [CH]=CCC(C)=O	98.2
C-H	[CH2]OC(=O)CC(=O)C=CCC(C)=O + [H] (hydrogen atom)	100.3
C-O	C[O] (methoxy radical) + CC(=O)CC=CC(=O)C[C]=O	101.5
C-H	COC(=O)CC(=O)C=[C]CC(C)=O + [H] (hydrogen atom)	108.9
C-H	COC(=O)CC(=O)[C]=CCC(C)=O + [H] (hydrogen atom)	111.2